Distorted molecules, calculated positions (Å) and forces (eV/Å, ±0.009). Atoms in the order of the SMILES, hydrogens last

O=C[C@H]1O[C@H]1c1ccc(Cl)cc1:

Energy above the relaxed shape: 2.52 eV

atom x y z Fx Fy Fz
O1 -3.60 0.01 0.92 0.04 0.45 -0.84
C2 -2.53 0.53 0.80 1.07 -2.07 4.32
C3 -1.91 1.21 -0.23 -10.91 2.46 -6.68
O4 -1.15 2.30 -0.25 2.89 2.10 1.78
C5 -0.80 1.15 -1.01 4.46 -1.21 -1.87
C6 0.24 0.24 -0.45 1.06 0.29 -0.14
C7 0.94 0.58 0.70 0.03 -0.07 0.01
C8 1.92 -0.27 1.20 -0.02 -0.03 0.06
C9 2.20 -1.46 0.53 -0.01 -0.01 -0.03
Cl10 3.41 -2.52 1.15 0.00 0.00 0.00
C11 1.51 -1.81 -0.62 0.00 0.01 0.08
C12 0.54 -0.95 -1.11 -0.07 0.03 -0.02
H13 -1.75 0.48 1.58 -0.36 -0.36 1.15
H14 -2.98 1.56 -1.08 2.34 -1.33 2.15
H15 -0.74 1.32 -2.08 -0.57 -0.27 0.08
H16 0.72 1.51 1.20 0.04 0.01 0.00
H17 2.47 -0.02 2.09 -0.01 0.00 -0.02
H18 1.74 -2.73 -1.13 0.00 -0.01 -0.01
H19 0.00 -1.21 -2.02 0.01 0.00 -0.02

CO[C@H](Cl)CCB(O)O:

Energy above the relaxed shape: 0.35 eV

atom x y z Fx Fy Fz
C1 -0.63 0.50 2.37 0.31 0.74 1.53
O2 -0.29 0.40 1.05 -2.11 -2.88 -3.21
C3 -1.17 -0.63 0.38 1.61 1.02 0.66
Cl4 -0.76 -2.31 0.98 0.01 0.57 -0.06
C5 -0.96 -0.56 -1.11 0.17 0.26 0.22
C6 0.52 -0.63 -1.51 0.00 -0.01 0.00
B7 1.35 0.64 -1.07 0.01 0.05 0.03
O8 2.53 0.59 -0.38 0.02 -0.03 -0.04
O9 0.91 1.87 -1.48 -0.01 -0.03 -0.04
H10 -0.40 -0.41 2.93 -0.01 -0.06 0.04
H11 -1.68 0.76 2.53 -0.07 0.01 -0.03
H12 0.01 1.31 2.70 -0.12 0.09 0.67
H13 -2.21 -0.51 0.66 0.21 0.29 0.18
H14 -1.38 0.39 -1.44 0.01 -0.01 -0.01
H15 -1.53 -1.36 -1.57 -0.04 -0.03 0.03
H16 0.95 -1.55 -1.12 0.00 0.00 -0.01
H17 0.58 -0.69 -2.59 0.01 -0.01 -0.01
H18 2.76 -0.29 -0.10 0.00 0.02 0.01
H19 1.49 2.57 -1.18 0.00 0.01 0.02